## Calculated enthalpies of homolysis (gas phase, 298.15 K, machine-learned potential, ±2 kJ/mol)

### CC(=O)c1ccc(CO)cn1

bond: radicals formed, enthalpy of homolysis (kJ/mol)
C-H: CC(=O)c1[c]cc(CO)cn1 + [H], 481
C-H: CC(=O)c1c[c]c(CO)cn1 + [H], 470
C-H: CC(=O)c1ccc(CO)[c]n1 + [H], 448
O-H: CC(=O)c1ccc(C[O])cn1 + [H], 441
C-C: CC(=O)c1cc[c]cn1 + [CH2]O, 418
C-H: [CH2]C(=O)c1ccc(CO)cn1 + [H], 400
C-C: C[C]=O + OCc1cc[c]nc1, 394
C-C: [CH3] + O=[C]c1ccc(CO)cn1, 371
C-H: CC(=O)c1ccc([CH]O)cn1 + [H], 340
C-O: [CH2]c1ccc(C(C)=O)nc1 + [OH], 336

### CC(=O)c1ccc(CO)nc1

C-H: CC(=O)c1c[c]c(CO)nc1 + [H], 474
C-H: CC(=O)c1[c]cc(CO)nc1 + [H], 470
C-H: CC(=O)c1[c]nc(CO)cc1 + [H], 449
O-H: CC(=O)c1ccc(C[O])nc1 + [H], 446
C-C: C[C]=O + OCc1cc[c]cn1, 414
C-C: CC(=O)c1cc[c]nc1 + [CH2]O, 411
C-H: [CH2]C(=O)c1ccc(CO)nc1 + [H], 404
C-C: [CH3] + O=[C]c1ccc(CO)nc1, 359
C-O: [CH2]c1ccc(C(C)=O)cn1 + [OH], 351
C-H: CC(=O)c1ccc([CH]O)nc1 + [H], 326

### CC(=O)c1ccc(Cc2ccccc2)nc1

C-H: CC(=O)c1c[c]c(Cc2ccccc2)nc1 + [H], 473
C-H: CC(=O)c1ccc(Cc2cc[c]cc2)nc1 + [H], 472
C-H: CC(=O)c1ccc(Cc2[c]cccc2)nc1 + [H], 471
C-H: CC(=O)c1ccc(Cc2c[c]ccc2)nc1 + [H], 471
C-H: CC(=O)c1[c]cc(Cc2ccccc2)nc1 + [H], 466
C-H: CC(=O)c1[c]nc(Cc2ccccc2)cc1 + [H], 444
C-C: C[C]=O + [c]1ccc(Cc2ccccc2)nc1, 413
C-H: [CH2]C(=O)c1ccc(Cc2ccccc2)nc1 + [H], 404
C-C: [CH2]c1ccc(C(C)=O)cn1 + [c]1ccccc1, 382
C-C: CC(=O)c1cc[c]nc1 + [CH2]c1ccccc1, 368
C-C: [CH3] + O=[C]c1ccc(Cc2ccccc2)nc1, 358
C-H: CC(=O)c1ccc([CH]c2ccccc2)nc1 + [H], 352

### CC(=O)c1ccc(Cl)cn1

C-H: CC(=O)c1[c]cc(Cl)cn1 + [H], 481
C-H: CC(=O)c1c[c]c(Cl)cn1 + [H], 477
C-H: CC(=O)c1ccc(Cl)[c]n1 + [H], 456
C-Cl: CC(=O)c1cc[c]cn1 + [Cl], 405
C-H: [CH2]C(=O)c1ccc(Cl)cn1 + [H], 400
C-C: C[C]=O + Clc1cc[c]nc1, 396
C-C: [CH3] + O=[C]c1ccc(Cl)cn1, 372